Deprotonation enthalpies, calculated (isolated molecules, 298.15 K, machine-learned potential, ±0.02 eV)

C=CCC(CO)C(=O)NCC#N

ion formed: atom | deprotonation enthalpy (eV)
C=CCC(CO)C(=O)[N-]CC#N: N | 14.580
C=CC[C-](CO)C(=O)NCC#N: C | 15.493
C=CCC(CO)C(=O)N[CH-]C#N: C | 15.513

C=CCC(CO)C(=O)NCO

C=CCC(CO)C(=O)[N-]CO: N | 14.896
C=CCC(CO)C(=O)NC[O-]: O | 15.558
C=CC[C-](CO)C(=O)NCO: C | 15.602

C=CCNC(=O)C(Br)CC(C)=O

C=CC[N-]C(=O)C(Br)CC(C)=O: N | 14.978
C=CCNC(=O)C(Br)CC([CH2-])=O: C | 15.120
C=CCNC(=O)[C-](Br)CC(C)=O: C | 15.709

C=CCNC(=O)C(CC(=O)O)C(C)(C)C

C=CCNC(=O)C(CC(=O)[O-])C(C)(C)C: O | 14.394
C=CC[N-]C(=O)C(CC(=O)O)C(C)(C)C: N | 15.195
C=CCNC(=O)C([CH-]C(=O)O)C(C)(C)C: C | 15.305
C=CCNC(=O)[C-](CC(=O)O)C(C)(C)C: C | 15.529

C=CCNC(=O)C(CC(C)(C)C)c1ccccc1

C=CC[N-]C(=O)C(CC(C)(C)C)c1ccccc1: N | 15.236
C=CCNC(=O)[C-](CC(C)(C)C)c1ccccc1: C | 15.541

C=CCNC(=O)C(CC)CN

C=CC[N-]C(=O)C(CC)CN: N | 15.365
C=CCNC(=O)[C-](CC)CN: C | 16.165

C=CCNC(=O)C(CC)CS

C=CCNC(=O)C(CC)C[S-]: S | 14.662
C=CC[N-]C(=O)C(CC)CS: N | 15.213

C=CCNC(=O)C(CO)C[N+](=O)[O-]

C=CCNC(=O)C([CH-][N+](=O)[O-])CO: C | 14.557
C=CC[N-]C(=O)C(CO)C[N+](=O)[O-]: N | 14.834
C=CCNC(=O)C(C[O-])C[N+](=O)[O-]: O | 15.022
C=CCNC(=O)[C-](CO)C[N+](=O)[O-]: C | 15.211

CC(=O)C(C)C(=O)NCC(=O)O

CC(=O)C(C)C(=O)NCC(=O)[O-]: O | 14.214
CC(=O)C(C)C(=O)[N-]CC(=O)O: N | 14.446
[CH2-]C(=O)C(C)C(=O)NCC(=O)O: C | 14.722
CC(=O)[C-](C)C(=O)NCC(=O)O: C | 14.780
CC(=O)C(C)C(=O)N[CH-]C(=O)O: C | 15.233

CC(=O)C(CC1CC1)C(=O)NCC(F)(F)F

CC(=O)[C-](CC1CC1)C(=O)NCC(F)(F)F: C | 14.530
CC(=O)C(CC1CC1)C(=O)[N-]CC(F)(F)F: N | 14.815
[CH2-]C(=O)C(CC1CC1)C(=O)NCC(F)(F)F: C | 15.000

CC(=O)C(CCO)C(=O)NCC(C)C

CC(=O)[C-](CCO)C(=O)NCC(C)C: C | 14.707
[CH2-]C(=O)C(CCO)C(=O)NCC(C)C: C | 15.070
CC(=O)C(CCO)C(=O)[N-]CC(C)C: N | 15.098

CC(=O)C(CS(C)(=O)=O)C(=O)NCN

CC(=O)[C-](CS(C)(=O)=O)C(=O)NCN: C | 14.144
[CH2-]C(=O)C(CS(C)(=O)=O)C(=O)NCN: C | 14.764
CC(=O)C(CS(C)(=O)=O)C(=O)[N-]CN: N | 14.781
[CH2-]S(=O)(=O)CC(C(C)=O)C(=O)NCN: C | 15.235
CC(=O)C([CH-]S(C)(=O)=O)C(=O)NCN: C | 15.246